Geometry and vibrations (computed, isolated molecules, Å, at the energy minimum):

C(=C\c1cccc(C2CC2)c1)/Oc1ccccc1, C17H16O:

34
C(=C\c1cccc(C2CC2)c1)/Oc1ccccc1 C17H16O
H 0.1935 3.8246 3.6809
C 2.2781 -2.7166 -1.5509
H -0.6543 -0.2394 -1.2960
C -2.6171 2.3186 4.8170
C 0.5658 -1.6473 -0.2227
H 1.9080 -3.1484 0.5203
H -3.4518 2.4853 5.4830
C -1.4562 0.9096 3.2605
C -0.0931 -1.4748 1.0747
C 1.6120 -2.5643 -0.3408
C -0.4689 1.8748 3.1010
H 0.3795 1.6869 2.4588
H 3.0908 -3.4253 -1.6302
C -2.5295 1.1229 4.1196
C 0.1893 -0.9158 -1.3546
O -1.4139 -0.3078 2.6276
H -0.3367 -0.5786 -5.8076
C 1.9089 -1.9650 -2.6580
H 1.2333 1.2700 -5.1294
C 1.4042 0.2823 -4.7297
H 2.4377 -2.0996 -3.5926
C 0.8503 -1.0558 -2.5718
H -0.0308 -2.2882 1.7870
H 0.8768 -1.8122 -5.2387
C 0.4032 -0.2537 -3.7365
H -1.7163 4.2331 5.2007
H -0.4427 0.3876 -3.5310
C 0.4717 -0.8168 -5.1337
C -1.6429 3.3017 4.6587
H -0.8011 0.5241 0.8261
C -0.7360 -0.3656 1.4414
H 2.4402 0.0297 -4.5587
C -0.5745 3.0738 3.8022
H -3.2772 0.3501 4.2234

Harmonic vibrations (cm^-1): 21, 32, 36, 58, 97, 104, 156, 197, 214, 237, 267, 313, 342, 354, 420, 448, 465, 488, 511, 550, 577, 620, 626, 646, 704, 709, 737, 769, 795, 800, 830, 831, 839, 862, 888, 897, 911, 916, 937, 955, 981, 987, 990, 999, 1014, 1017, 1044, 1051, 1065, 1075, 1098, 1111, 1134, 1148, 1171, 1186, 1188, 1194, 1207, 1226, 1251, 1273, 1315, 1322, 1334, 1345, 1350, 1355, 1400, 1476, 1478, 1492, 1521, 1524, 1530, 1629, 1640, 1647, 1654, 1712, 3144, 3148, 3163, 3167, 3172, 3173, 3176, 3181, 3185, 3192, 3199, 3203, 3209, 3214, 3231, 3244
Zero-point energy: 737.5 kJ/mol
Entropy at 298.15 K (vibrations below 60 cm^-1 counted as 60): 525.7 J/(mol K)
Rotational constants (GHz): 0.940, 0.152, 0.140

O=C(N[C@@H]1C[C@@H]2CCCC[C@@H]2CS1)[C@H]1C[C@@H]2CCC[C@H]2O1, C17H27NO2S:

48
O=C(N[C@@H]1C[C@@H]2CCCC[C@@H]2CS1)[C@H]1C[C@@H]2CCC[C@H]2O1 C17H27NO2S
N -0.0092 1.2196 0.7932
H -4.8824 -1.5570 0.0017
C -2.1437 -3.6182 -0.5111
C -0.9298 0.3140 1.4243
C -3.6140 -3.2160 -0.5595
C -3.5124 -0.3240 2.0400
C -3.2670 -1.6915 1.4128
H -1.0629 -0.9976 -0.2542
H -1.5069 -2.1179 2.5466
O 1.2661 2.9275 -0.7053
C -1.7851 -2.0877 1.4866
H 5.1493 2.5945 -1.5399
C 3.3255 1.8550 -0.6597
H 2.8232 0.8836 -0.5729
H -4.5641 -0.0459 1.9643
C 0.9092 1.9255 1.4913
H -0.5320 -3.7554 0.9294
H -3.9914 -3.2778 -1.5811
H 3.8274 3.4760 0.6739
H 4.3549 2.1758 -3.7141
H -3.3324 -1.0783 -0.6548
H -3.8129 -2.4141 2.0331
C -1.5915 -3.4911 0.9064
H -2.1114 -4.2080 1.5486
C 2.3570 1.9924 -2.8151
C -3.8194 -1.8092 -0.0059
C 4.5263 1.6995 -1.5740
C 1.7123 2.9241 0.6683
H 3.9052 0.5295 -3.3349
S -2.5990 1.0256 1.2547
H -0.1200 1.4662 -0.1782
H -2.0204 -4.6434 -0.8630
O 1.1235 1.7969 2.6847
C 3.8474 1.5556 -2.9779
C -0.8531 -1.0770 0.8146
H -1.5716 -2.9845 -1.1938
H -0.6653 0.2881 2.4820
H 1.5292 3.9048 1.1082
H 5.1566 0.8466 -1.3336
H 2.0051 2.5968 -3.6477
C 3.2248 2.5672 0.6738
H -3.2483 -0.3428 3.0993
H 3.4729 1.9789 1.5529
H 2.9203 3.6957 -1.6550
H 1.7033 1.1247 -2.7175
C 2.4256 2.7261 -1.4972
H 0.1779 -1.4282 0.9183
H -4.1965 -3.9248 0.0373

Harmonic vibrations (cm^-1): 10, 19, 41, 47, 51, 112, 117, 131, 157, 178, 192, 227, 258, 300, 309, 322, 337, 352, 353, 382, 423, 442, 449, 475, 500, 541, 589, 595, 610, 618, 629, 642, 693, 696, 729, 762, 788, 793, 834, 846, 851, 860, 888, 896, 920, 924, 937, 945, 965, 985, 990, 1003, 1008, 1018, 1023, 1060, 1062, 1068, 1076, 1092, 1111, 1124, 1133, 1143, 1152, 1163, 1172, 1174, 1175, 1194, 1200, 1231, 1244, 1252, 1253, 1270, 1272, 1281, 1284, 1296, 1301, 1309, 1312, 1313, 1321, 1330, 1334, 1344, 1349, 1368, 1374, 1377, 1388, 1389, 1391, 1408, 1411, 1417, 1426, 1468, 1480, 1489, 1493, 1496, 1501, 1506, 1508, 1512, 1522, 1552, 1744, 2962, 2985, 3000, 3002, 3015, 3020, 3022, 3030, 3033, 3037, 3054, 3057, 3062, 3066, 3069, 3072, 3073, 3077, 3077, 3083, 3089, 3095, 3105, 3118, 3129, 3140, 3594
Zero-point energy: 1121.1 kJ/mol
Entropy at 298.15 K (vibrations below 60 cm^-1 counted as 60): 591.4 J/(mol K)
Rotational constants (GHz): 0.488, 0.144, 0.127